Electron affinities of radicals (calculated, gas phase, 298.15 K, ±2 kJ/mol):

radical	anion	electron affinity (kJ/mol)
CCC1[CH]C(=O)N(N)C1	CCC1[CH-]C(=O)N(N)C1	163.1
CCC1CC(=O)N([NH])C1	CCC1CC(=O)N([NH-])C1	91.6